Conformers, calculated (isolated molecules, atoms numbered as in the SMILES, hydrogens last, ±0.004 eV)

**O=C(O[C@H]1CCc2ccccc2C1)[C@@]12CCOC[C@@H]1CNCS2**

conformer	shape	ΔE (eV)
1	O1-C2-O3-C4 -1°; C2-O3-C4-C5 82°; O1-C2-C14-C15 -134°; C2 on C14 axial; S23 on C14 equatorial; C20 on C19 axial; C2 on C14 equatorial; C15 on C14 axial; C18 on C19 equatorial	0.000
2	O1-C2-O3-C4 -3°; C2-O3-C4-C5 158°; O1-C2-C14-C15 -139°; C2 on C14 axial; S23 on C14 equatorial; C20 on C19 axial; C2 on C14 equatorial; C15 on C14 axial; C18 on C19 equatorial	0.003
3	O1-C2-O3-C4 -1°; C2-O3-C4-C5 74°; O1-C2-C14-C15 -138°; C2 on C14 axial; S23 on C14 equatorial; C20 on C19 axial; C2 on C14 equatorial; C15 on C14 axial; C18 on C19 equatorial	0.068
4	O1-C2-O3-C4 2°; C2-O3-C4-C5 164°; O1-C2-C14-C15 -103°; C2 on C14 equatorial; S23 on C14 axial; C20 on C19 equatorial; C2 on C14 axial; C15 on C14 equatorial; C18 on C19 axial	0.077
5	O1-C2-O3-C4 3°; C2-O3-C4-C5 -62°; O1-C2-C14-C15 22°; C2 on C14 axial; S23 on C14 equatorial; C20 on C19 axial; C2 on C14 equatorial; C15 on C14 axial; C18 on C19 equatorial	0.137

**O=C(O[C@H]1CCc2cncnc2C1)c1ccccc1**

conformer	shape	ΔE (eV)
1	O1-C2-O3-C4 1°; C2-O3-C4-C5 78°; O1-C2-C14-C15 -1°	0.000
2	O1-C2-O3-C4 1°; C2-O3-C4-C5 80°; O1-C2-C14-C15 -178°	0.000
3	O1-C2-O3-C4 -2°; C2-O3-C4-C5 160°; O1-C2-C14-C15 -180°	0.016
4	O1-C2-O3-C4 -2°; C2-O3-C4-C5 157°; O1-C2-C14-C15 -4°	0.016
5	O1-C2-O3-C4 1°; C2-O3-C4-C5 82°; O1-C2-C14-C15 -179°	0.022

**O=C(O[C@H]1CCc2ncnnc2O1)[C@H]1CCSC1**

conformer	shape	ΔE (eV)
1	O1-C2-O3-C4 -17°; C2-O3-C4-C5 167°; O1-C2-C14-C15 54°	0.000
2	O1-C2-O3-C4 -10°; C2-O3-C4-C5 161°; O1-C2-C14-C15 -12°	0.060
3	O1-C2-O3-C4 -6°; C2-O3-C4-C5 83°; O1-C2-C14-C15 7°	0.071
4	O1-C2-O3-C4 -9°; C2-O3-C4-C5 158°; O1-C2-C14-C15 113°	0.076
5	O1-C2-O3-C4 -4°; C2-O3-C4-C5 146°; O1-C2-C14-C15 -175°	0.084

**O=C(O[C@H]1CCc2ncnnc2O1)[C@@H]1CCSC1**

conformer	shape	ΔE (eV)
1	O1-C2-O3-C4 -3°; C2-O3-C4-C5 155°; O1-C2-C14-C15 -11°	0.000
2	O1-C2-O3-C4 -12°; C2-O3-C4-C5 156°; O1-C2-C14-C15 -137°	0.049
3	O1-C2-O3-C4 -3°; C2-O3-C4-C5 86°; O1-C2-C14-C15 157°	0.057
4	O1-C2-O3-C4 -5°; C2-O3-C4-C5 87°; O1-C2-C14-C15 169°	0.057
5	O1-C2-O3-C4 -2°; C2-O3-C4-C5 84°; O1-C2-C14-C15 -120°	0.065

**O=C(O[C@H]1CCc2nncnc2C1)c1ncsn1**

conformer	shape	ΔE (eV)
1	O1-C2-O3-C4 0°; C2-O3-C4-C5 160°; O1-C2-C14-N15 0°	0.000
2	O1-C2-O3-C4 2°; C2-O3-C4-C5 78°; O1-C2-C14-N15 6°	0.007
3	O1-C2-O3-C4 0°; C2-O3-C4-C5 160°; O1-C2-C14-N15 179°	0.008
4	O1-C2-O3-C4 0°; C2-O3-C4-C5 160°; O1-C2-C14-N15 -176°	0.008
5	O1-C2-O3-C4 1°; C2-O3-C4-C5 79°; O1-C2-C14-N15 -174°	0.017

**O=C(O[C@H]1CCc2nonc2NC1)[C@H]1CCCNC1**

conformer	shape	ΔE (eV)
1	O1-C2-O3-C4 -1°; C2-O3-C4-C5 153°; O1-C2-C14-C15 -45°; C2 on C14 equatorial	0.000
2	O1-C2-O3-C4 1°; C2-O3-C4-C5 159°; O1-C2-C14-C15 -1°; C2 on C14 equatorial	0.011
3	O1-C2-O3-C4 1°; C2-O3-C4-C5 157°; O1-C2-C14-C15 -111°; C2 on C14 equatorial	0.011
4	O1-C2-O3-C4 3°; C2-O3-C4-C5 80°; O1-C2-C14-C15 -108°; C2 on C14 equatorial	0.019
5	O1-C2-O3-C4 2°; C2-O3-C4-C5 79°; O1-C2-C14-C15 -109°; C2 on C14 equatorial	0.045